Bond lengths and angles (calculated, isolated molecules, atoms numbered as in the SMILES, hydrogens last):

C=C[C@H](CN)C[C@@H](C=C)[N+](=O)[O-]

{"bond": "C1=C2", "length_angstrom": 1.332}
{"bond": "C2-C3", "length_angstrom": 1.503}
{"bond": "C3-C4", "length_angstrom": 1.529}
{"bond": "C4-N5", "length_angstrom": 1.463}
{"bond": "C3-C6", "length_angstrom": 1.540}
{"bond": "C6-C7", "length_angstrom": 1.524}
{"bond": "C7-C8", "length_angstrom": 1.495}
{"bond": "C8=C9", "length_angstrom": 1.330}
{"bond": "C7-N10", "length_angstrom": 1.510}
{"bond": "N10=O11", "length_angstrom": 1.220}
{"bond": "N10-O12", "length_angstrom": 1.223}

{"angle": "C1-C2-C3", "value_degrees": 123.6}
{"angle": "C2-C3-C4", "value_degrees": 109.9}
{"angle": "C2-C3-C6", "value_degrees": 113.4}
{"angle": "C4-C3-C6", "value_degrees": 112.7}
{"angle": "C3-C4-N5", "value_degrees": 110.9}
{"angle": "C3-C6-C7", "value_degrees": 116.7}
{"angle": "C6-C7-C8", "value_degrees": 111.7}
{"angle": "C6-C7-N10", "value_degrees": 109.5}
{"angle": "C8-C7-N10", "value_degrees": 108.3}
{"angle": "C7-C8-C9", "value_degrees": 122.3}
{"angle": "C7-N10-O11", "value_degrees": 117.4}
{"angle": "C7-N10-O12", "value_degrees": 117.6}
{"angle": "O11-N10-O12", "value_degrees": 125.0}

C=C[C@H](CN)C[C@@H](C=C)c1ccc(C#N)cc1

{"bond": "C1=C2", "length_angstrom": 1.333}
{"bond": "C2-C3", "length_angstrom": 1.497}
{"bond": "C3-C4", "length_angstrom": 1.538}
{"bond": "C4-N5", "length_angstrom": 1.454}
{"bond": "C3-C6", "length_angstrom": 1.529}
{"bond": "C6-C7", "length_angstrom": 1.530}
{"bond": "C7-C8", "length_angstrom": 1.506}
{"bond": "C8=C9", "length_angstrom": 1.333}
{"bond": "C7-C10", "length_angstrom": 1.515}
{"bond": "C10:C11", "length_angstrom": 1.397}
{"bond": "C11:C12", "length_angstrom": 1.386}
{"bond": "C12:C13", "length_angstrom": 1.397}
{"bond": "C13-C14", "length_angstrom": 1.434}
{"bond": "C14#N15", "length_angstrom": 1.158}
{"bond": "C13:C16", "length_angstrom": 1.395}
{"bond": "C16:C17", "length_angstrom": 1.389}
{"bond": "C17:C10", "length_angstrom": 1.394}

{"angle": "C1-C2-C3", "value_degrees": 125.1}
{"angle": "C2-C3-C4", "value_degrees": 110.1}
{"angle": "C2-C3-C6", "value_degrees": 111.4}
{"angle": "C4-C3-C6", "value_degrees": 109.5}
{"angle": "C3-C4-N5", "value_degrees": 116.1}
{"angle": "C3-C6-C7", "value_degrees": 114.0}
{"angle": "C6-C7-C8", "value_degrees": 113.5}
{"angle": "C6-C7-C10", "value_degrees": 111.0}
{"angle": "C8-C7-C10", "value_degrees": 109.8}
{"angle": "C7-C8-C9", "value_degrees": 126.4}
{"angle": "C7-C10-C11", "value_degrees": 120.2}
{"angle": "C7-C10-C17", "value_degrees": 121.0}
{"angle": "C11-C10-C17", "value_degrees": 118.8}
{"angle": "C10-C11-C12", "value_degrees": 120.9}

C=C[C@H](CN)C[C@@H](C=C)c1ccc(Cl)cc1

{"bond": "C1=C2", "length_angstrom": 1.333}
{"bond": "C2-C3", "length_angstrom": 1.499}
{"bond": "C3-C4", "length_angstrom": 1.528}
{"bond": "C4-N5", "length_angstrom": 1.458}
{"bond": "C3-C6", "length_angstrom": 1.529}
{"bond": "C6-C7", "length_angstrom": 1.530}
{"bond": "C7-C8", "length_angstrom": 1.506}
{"bond": "C8=C9", "length_angstrom": 1.333}
{"bond": "C7-C10", "length_angstrom": 1.516}
{"bond": "C10:C11", "length_angstrom": 1.396}
{"bond": "C11:C12", "length_angstrom": 1.388}
{"bond": "C12:C13", "length_angstrom": 1.389}
{"bond": "C13-Cl14", "length_angstrom": 1.733}
{"bond": "C13:C15", "length_angstrom": 1.386}
{"bond": "C15:C16", "length_angstrom": 1.392}
{"bond": "C16:C10", "length_angstrom": 1.392}

{"angle": "C1-C2-C3", "value_degrees": 125.0}
{"angle": "C2-C3-C4", "value_degrees": 109.8}
{"angle": "C2-C3-C6", "value_degrees": 111.2}
{"angle": "C4-C3-C6", "value_degrees": 109.7}
{"angle": "C3-C4-N5", "value_degrees": 110.4}
{"angle": "C3-C6-C7", "value_degrees": 113.8}
{"angle": "C6-C7-C8", "value_degrees": 113.4}
{"angle": "C6-C7-C10", "value_degrees": 111.3}
{"angle": "C8-C7-C10", "value_degrees": 109.8}
{"angle": "C7-C8-C9", "value_degrees": 126.5}
{"angle": "C7-C10-C11", "value_degrees": 120.4}
{"angle": "C7-C10-C16", "value_degrees": 121.1}
{"angle": "C11-C10-C16", "value_degrees": 118.5}
{"angle": "C10-C11-C12", "value_degrees": 121.1}

C=C[C@H](CN)C[C@@H](C=C)c1ccc(F)cc1

{"bond": "C1=C2", "length_angstrom": 1.333}
{"bond": "C2-C3", "length_angstrom": 1.497}
{"bond": "C3-C4", "length_angstrom": 1.537}
{"bond": "C4-N5", "length_angstrom": 1.455}
{"bond": "C3-C6", "length_angstrom": 1.529}
{"bond": "C6-C7", "length_angstrom": 1.536}
{"bond": "C7-C8", "length_angstrom": 1.502}
{"bond": "C8=C9", "length_angstrom": 1.332}
{"bond": "C7-C10", "length_angstrom": 1.514}
{"bond": "C10:C11", "length_angstrom": 1.396}
{"bond": "C11:C12", "length_angstrom": 1.390}
{"bond": "C12:C13", "length_angstrom": 1.383}
{"bond": "C13-F14", "length_angstrom": 1.344}
{"bond": "C13:C15", "length_angstrom": 1.381}
{"bond": "C15:C16", "length_angstrom": 1.392}
{"bond": "C16:C10", "length_angstrom": 1.393}

{"angle": "C1-C2-C3", "value_degrees": 125.1}
{"angle": "C2-C3-C4", "value_degrees": 110.3}
{"angle": "C2-C3-C6", "value_degrees": 111.0}
{"angle": "C4-C3-C6", "value_degrees": 109.9}
{"angle": "C3-C4-N5", "value_degrees": 116.0}
{"angle": "C3-C6-C7", "value_degrees": 113.8}
{"angle": "C6-C7-C8", "value_degrees": 110.3}
{"angle": "C6-C7-C10", "value_degrees": 111.6}
{"angle": "C8-C7-C10", "value_degrees": 111.1}
{"angle": "C7-C8-C9", "value_degrees": 124.2}
{"angle": "C7-C10-C11", "value_degrees": 121.2}
{"angle": "C7-C10-C16", "value_degrees": 120.5}
{"angle": "C11-C10-C16", "value_degrees": 118.4}
{"angle": "C10-C11-C12", "value_degrees": 121.2}